**Calculated geometry (gas phase, Å, at the energy minimum)**

C=C[C@@H]1CCc2nnn([C@H](C)C3CCCCCC3)c2C1, C17H27N3:

47
C17H27N3
C -2.0609 -2.1564 3.3406
C -1.8528 -1.0703 2.5975
C -1.4072 0.2529 3.1476
C -2.5038 1.3249 3.0024
C -2.9370 1.5434 1.5479
C -1.7195 1.6277 0.6946
N -1.6420 2.0811 -0.5824
N -0.3994 1.9914 -0.9807
N 0.3243 1.4776 0.0327
C 1.7517 1.2003 -0.1224
C 2.4726 2.4548 -0.5889
C 2.0204 -0.0375 -1.0007
C 1.8261 0.2454 -2.4936
C 1.8190 -0.9941 -3.3924
C 0.4340 -1.6165 -3.5628
C -0.1154 -2.3419 -2.3407
C -0.1407 -1.5201 -1.0539
C 1.2584 -1.2672 -0.4806
C -0.4690 1.2378 1.1024
C -0.1118 0.7187 2.4521
H -1.9157 -2.1393 4.4132
H -2.3841 -3.0876 2.8984
H -2.0050 -1.1241 1.5240
H -1.1941 0.1224 4.2104
H -2.1172 2.2652 3.4042
H -3.3636 1.0402 3.6086
H -3.5296 2.4535 1.4599
H -3.5731 0.7205 1.2140
H 2.0887 0.9542 0.8864
H 2.3505 3.2538 0.1405
H 3.5359 2.2470 -0.7049
H 2.0734 2.7978 -1.5393
H 3.0855 -0.2444 -0.8460
H 0.8955 0.7960 -2.6440
H 2.6291 0.9108 -2.8142
H 2.1763 -0.6998 -4.3807
H 2.5290 -1.7418 -3.0237
H -0.2611 -0.8211 -3.8473
H 0.4590 -2.3199 -4.3980
H 0.4789 -3.2434 -2.1598
H -1.1286 -2.6805 -2.5681
H -0.7130 -2.0778 -0.3093
H -0.6772 -0.5822 -1.2183
H 1.1985 -1.1937 0.6081
H 1.8613 -2.1572 -0.6762
H 0.5966 -0.1092 2.3978
H 0.3571 1.5088 3.0453

Rotational constants (GHz): 0.533, 0.254, 0.218

C=C[C@@H]1CN(C(C)C)[C@@H]2OCCC[C@]12O, C12H21NO2:

36
C12H21NO2
C 0.3522 -4.0743 0.6634
C 0.6595 -2.7792 0.7262
C 0.0124 -1.7257 -0.1112
C 1.0050 -0.8159 -0.8325
N 0.2087 0.3775 -1.1139
C 0.9387 1.4990 -1.7110
C 1.4697 1.0985 -3.0794
C 0.0295 2.7106 -1.8410
C -0.4953 0.6564 0.1012
O 0.3590 1.2892 1.0490
C -0.3722 1.6949 2.2017
C -1.3299 0.5964 2.6831
C -0.8473 -0.7448 2.1494
C -0.9293 -0.7295 0.6304
O -2.2920 -0.9841 0.3084
H 0.8486 -4.8016 1.2889
H -0.4080 -4.4356 -0.0168
H 1.4318 -2.4537 1.4152
H -0.6070 -2.2209 -0.8612
H 1.3697 -1.2689 -1.7510
H 1.8685 -0.5882 -0.1912
H 1.7856 1.7679 -1.0662
H 2.1879 0.2833 -3.0200
H 1.9708 1.9467 -3.5443
H 0.6457 0.7865 -3.7220
H -0.8607 2.4530 -2.4165
H 0.5553 3.5090 -2.3626
H -0.2761 3.0924 -0.8690
H -1.3659 1.2965 -0.0758
H 0.3819 1.9156 2.9546
H -0.9179 2.6186 1.9803
H -1.3733 0.5956 3.7717
H -2.3409 0.7764 2.3175
H 0.1809 -0.9142 2.4660
H -1.4534 -1.5711 2.5178
H -2.3922 -0.8565 -0.6392

Rotational constants (GHz): 0.785, 0.539, 0.383